## Isomers, calculated (gas phase, 298.15 K)

### C5H9NOS (±0.8 kJ/mol)

isomer: ΔH relative to the lowest isomer listed (kJ/mol)
CC(=O)NC/C=C/S: 6.2
CC(=O)NC/C=C\S: 0.0

### C22H34O2 (±1.4 kJ/mol)

CC/C(=C/C(C)(C)[C@H]1C[C@@](CCO)(C(C)C)CO1)c1ccccc1: 0.0
CC/C(=C\C(C)(C)[C@H]1C[C@](CCO)(C(C)C)CO1)c1ccccc1: 16.9
CC/C(=C/C(C)(C)[C@H]1C[C@](CCO)(C(C)C)CO1)c1ccccc1: 4.1
CC/C(=C\C(C)(C)[C@H]1C[C@@](CCO)(C(C)C)CO1)c1ccccc1: 21.4

### C12H15NO (±1 kJ/mol)

Nc1ccc([C@H](O)/C=C\C2CC2)cc1: 1.4
Nc1ccc([C@H](O)/C=C/C2CC2)cc1: 0.0

### C5H5N3O (±0.8 kJ/mol)

O/N=C\c1ncccn1: 0.0
O/N=C/c1ncccn1: 4.2

### C7H11N (±1.5 kJ/mol)

C=CC#CCN(C)C: 102.4
C=CC(=N)CC1CC1: 0.0
C=CCCC#CCN: 67.8
C=CCC(=N)C1CC1: 7.2
C#CCC(=N)CCC: 27.5

### C6H14S2Si (±1.7 kJ/mol)

[SiH3]CSSCC1CCC1: 192.2
C[Si](C)(C)[C@H]1CSCS1: 0.0

### C3H3N3O3S (±1.9 kJ/mol)

O=[N+]([O-])c1nsnc1CO: 0.0
O=[N+]([O-])c1nnc(CS)o1: 83.4

### C10H17BN2O5 (±3 kJ/mol)

CCCC(=O)Nc1c(CO)oc(CN)c1B(O)O: 95.5
NC(=O)[C@H]1C[C@H](B(O)O)[C@@H]2[C@@H]1CCN[C@H]2C(=O)O: 0.0
O=C(O)[C@]1(N[C@]2(B(O)O)C[C@H]3CCC[C@H]3N2)CO1: 190.7